Electron affinities of radicals, calculated (gas phase, 298.15 K, from a machine-learned potential, ±2 kJ/mol):

radical,anion,electron affinity (kJ/mol)
[CH2]C(=O)Nc1cccc(CCC#N)c1,[CH2-]C(=O)Nc1cccc(CCC#N)c1,209.3
CC(=O)[N]c1cccc(CCC#N)c1,CC(=O)[N-]c1cccc(CCC#N)c1,285.2
CC(=O)Nc1cccc(C[CH]C#N)c1,CC(=O)Nc1cccc(C[CH-]C#N)c1,176.6